# Conformers (calculated, isolated molecules, atoms numbered as in the SMILES, hydrogens last, ±0.004 eV)

## CC[P@@](c1cc(/N=N\c2nnns2)no1)[C@H](F)Cl

conformer: shape, ΔE (eV)
1: C1-C2-P3-C4 66°; C2-P3-C4-C5 -130°; C5-C6-N7-N8 128°; N7-N8-C9-N10 -61°; C2-P3-C16-F17 -171°, 0.000
2: C1-C2-P3-C4 -54°; C2-P3-C4-C5 131°; C5-C6-N7-N8 -127°; N7-N8-C9-N10 62°; C2-P3-C16-F17 -174°, 0.025
3: C1-C2-P3-C4 68°; C2-P3-C4-C5 60°; C5-C6-N7-N8 -129°; N7-N8-C9-N10 63°; C2-P3-C16-F17 -46°, 0.059
4: C1-C2-P3-C4 72°; C2-P3-C4-C5 -146°; C5-C6-N7-N8 -129°; N7-N8-C9-N10 63°; C2-P3-C16-F17 -42°, 0.063

## CN1C[C@@H](C(F)(F)F)[C@@](Cl)(OCc2cncnc2)[C@@H]1S

1: C3-C4-C5-F6 55°; C4-C9-O11-C12 175°; C9-O11-C12-C13 164°; O11-C12-C13-C14 -52°; C9-C19-S20-H33 -62°, 0.000
2: C3-C4-C5-F6 -61°; C4-C9-O11-C12 174°; C9-O11-C12-C13 170°; O11-C12-C13-C14 31°; C9-C19-S20-H33 -62°, 0.014
3: C3-C4-C5-F6 172°; C4-C9-O11-C12 169°; C9-O11-C12-C13 -93°; O11-C12-C13-C14 147°; C9-C19-S20-H33 64°, 0.020
4: C3-C4-C5-F6 61°; C4-C9-O11-C12 -78°; C9-O11-C12-C13 170°; O11-C12-C13-C14 63°; C9-C19-S20-H33 -69°, 0.025
5: C3-C4-C5-F6 49°; C4-C9-O11-C12 167°; C9-O11-C12-C13 164°; O11-C12-C13-C14 -155°; C9-C19-S20-H33 62°, 0.076

## CN1C[C@@H](C(F)(F)F)[C@](Cl)(OCc2cncnc2)[C@@H]1S

1: C3-C4-C5-F6 49°; C4-C9-O11-C12 -179°; C9-O11-C12-C13 169°; O11-C12-C13-C14 86°; C9-C19-S20-H33 -178°, 0.000
2: C3-C4-C5-F6 49°; C4-C9-O11-C12 -178°; C9-O11-C12-C13 175°; O11-C12-C13-C14 94°; C9-C19-S20-H33 -178°, 0.001
3: C3-C4-C5-F6 49°; C4-C9-O11-C12 -179°; C9-O11-C12-C13 167°; O11-C12-C13-C14 -166°; C9-C19-S20-H33 -177°, 0.044
4: C3-C4-C5-F6 -62°; C4-C9-O11-C12 65°; C9-O11-C12-C13 170°; O11-C12-C13-C14 120°; C9-C19-S20-H33 -59°, 0.054
5: C3-C4-C5-F6 -69°; C4-C9-O11-C12 180°; C9-O11-C12-C13 -102°; O11-C12-C13-C14 -31°; C9-C19-S20-H33 -177°, 0.069

## CN1C[C@@H](C(F)(F)F)[C@](Cl)(OCc2cncnc2)[C@H]1S

1: C3-C4-C5-F6 174°; C4-C9-O11-C12 -177°; C9-O11-C12-C13 -161°; O11-C12-C13-C14 59°; C9-C19-S20-H33 63°, 0.000
2: C3-C4-C5-F6 -70°; C4-C9-O11-C12 -179°; C9-O11-C12-C13 -157°; O11-C12-C13-C14 -139°; C9-C19-S20-H33 64°, 0.001
3: C3-C4-C5-F6 -54°; C4-C9-O11-C12 -170°; C9-O11-C12-C13 95°; O11-C12-C13-C14 -152°; C9-C19-S20-H33 40°, 0.027
4: C3-C4-C5-F6 -173°; C4-C9-O11-C12 -170°; C9-O11-C12-C13 -153°; O11-C12-C13-C14 60°; C9-C19-S20-H33 39°, 0.052

## CS(=O)(=O)CC(=O)/C=C(\O)C(F)F

1: C1-S2-C5-C6 68°; S2-C5-C6-O7 -88°; C5-C6-C8-C9 -180°; C8-C9-O10-H20 0°; C8-C9-C11-F12 -6°; hydrogen bond O10-H···O7 1.68 Å, 0.000
2: C1-S2-C5-C6 70°; S2-C5-C6-O7 -85°; C5-C6-C8-C9 -180°; C8-C9-O10-H20 0°; C8-C9-C11-F12 112°; hydrogen bond O10-H···O7 1.69 Å, 0.000
3: C1-S2-C5-C6 -63°; S2-C5-C6-O7 97°; C5-C6-C8-C9 -179°; C8-C9-O10-H20 -1°; C8-C9-C11-F12 125°; hydrogen bond O10-H···O7 1.71 Å, 0.048
4: C1-S2-C5-C6 -171°; S2-C5-C6-O7 117°; C5-C6-C8-C9 -179°; C8-C9-O10-H20 0°; C8-C9-C11-F12 -114°; hydrogen bond O10-H···O7 1.69 Å, 0.084
5: C1-S2-C5-C6 -170°; S2-C5-C6-O7 120°; C5-C6-C8-C9 -178°; C8-C9-O10-H20 -2°; C8-C9-C11-F12 112°; hydrogen bond O10-H···O7 1.69 Å, 0.100

## CN(C)c1cccc(CCC[C@@H]2CN[C@@H]3CCCCN[C@@H]3C2)c1

1: C1-N2-C4-C5 -164°; C7-C8-C9-C10 109°; C8-C9-C10-C11 -63°; C9-C10-C11-C12 173°; C10-C11-C12-C13 -176°; C11 on C12 equatorial; C16 on C15 axial; N20 on C21 equatorial, 0.000
2: C1-N2-C4-C5 20°; C7-C8-C9-C10 107°; C8-C9-C10-C11 -58°; C9-C10-C11-C12 -61°; C10-C11-C12-C13 -63°; C11 on C12 equatorial; C16 on C15 axial; N20 on C21 equatorial, 0.004
3: C1-N2-C4-C5 18°; C7-C8-C9-C10 74°; C8-C9-C10-C11 64°; C9-C10-C11-C12 -178°; C10-C11-C12-C13 63°; C11 on C12 equatorial; C16 on C15 axial; N20 on C21 equatorial, 0.043
4: C1-N2-C4-C5 163°; C7-C8-C9-C10 -176°; C8-C9-C10-C11 179°; C9-C10-C11-C12 173°; C10-C11-C12-C13 -175°; C11 on C12 equatorial; C16 on C15 axial; N20 on C21 equatorial, 0.053
5: C1-N2-C4-C5 18°; C7-C8-C9-C10 -166°; C8-C9-C10-C11 179°; C9-C10-C11-C12 -61°; C10-C11-C12-C13 -58°; C11 on C12 equatorial; C16 on C15 axial; N20 on C21 equatorial, 0.082